Conformers of C[C@@H]1CCCc2nnc(/C=N/c3snnc3OC(F)(F)F)nc21 (calculated, isolated molecules, atoms numbered as in the SMILES, hydrogens last, ±0.004 eV)

| conformer | shape | relative energy (eV) |
| --- | --- | --- |
| 1 | N8-C9-C10-N11 177°; C10-N11-C12-S13 138°; N15-C16-O17-C18 86°; C16-O17-C18-F19 61° | 0.000 |
| 2 | N8-C9-C10-N11 -178°; C10-N11-C12-S13 -151°; N15-C16-O17-C18 -37°; C16-O17-C18-F19 -46° | 0.009 |
| 3 | N8-C9-C10-N11 179°; C10-N11-C12-S13 140°; N15-C16-O17-C18 84°; C16-O17-C18-F19 60° | 0.013 |
| 4 | N8-C9-C10-N11 178°; C10-N11-C12-S13 147°; N15-C16-O17-C18 44°; C16-O17-C18-F19 164° | 0.022 |